## Computed reaction energies (gas phase, 298.15 K, from a machine-learned potential, ±3 kJ/mol)

reaction,heat of reaction (kJ/mol),Gibbs energy of reaction (kJ/mol)
N#Cc1csc(F)n1 + O[N+](=O)[O-] -> N#Cc1nc(F)sc1[N+](=O)[O-] + O,-76.5,-71.4
N#Cc1csc(F)n1 + O -> NC(=O)c1csc(F)n1,-103.8,-56.7